Enthalpies of homolysis (calculated, isolated molecules, 298.15 K, machine-learned potential, ±0.5 kcal/mol)

C(=CC1CCC1)Cc1ccccc1

bond: radicals formed | enthalpy of homolysis (kcal/mol)
C-C: [CH]=CCc1ccccc1 + [CH]1CCC1 | 102.7
C-C: [CH]=CC1CCC1 + benzyl radical ([CH2]c1ccccc1) | 89.0
C-C: [CH2]C=CC1CCC1 + phenyl radical ([c]1ccccc1) | 87.7
C-H: [C](=CC1CCC1)Cc1ccccc1 + hydrogen atom ([H]) | 108.2
C-H: [C](=CCc1ccccc1)C1CCC1 + hydrogen atom ([H]) | 108.6
C-H: C(=C[C]1CCC1)Cc1ccccc1 + hydrogen atom ([H]) | 84.8
C-H: [CH]1CCC1C=CCc1ccccc1 + hydrogen atom ([H]) | 100.7
C-H: [CH]1CC(C=CCc2ccccc2)C1 + hydrogen atom ([H]) | 100.3
C-H: [CH](C=CC1CCC1)c1ccccc1 + hydrogen atom ([H]) | 81.0
C-H: [c]1ccccc1CC=CC1CCC1 + hydrogen atom ([H]) | 112.5
C-H: [c]1cccc(CC=CC2CCC2)c1 + hydrogen atom ([H]) | 112.3
C-H: [c]1ccc(CC=CC2CCC2)cc1 + hydrogen atom ([H]) | 112.8

C(=CC1CO1)c1ccccc1

C-C: [CH]=Cc1ccccc1 + [CH]1CO1 | 108.3
C-C: [CH]=CC1CO1 + phenyl radical ([c]1ccccc1) | 117.8
C-H: [C](=CC1CO1)c1ccccc1 + hydrogen atom ([H]) | 104.7
C-H: [C](=Cc1ccccc1)C1CO1 + hydrogen atom ([H]) | 109.8
C-H: C(=Cc1ccccc1)[C]1CO1 + hydrogen atom ([H]) | 88.8
C-H: [CH]1OC1C=Cc1ccccc1 + hydrogen atom ([H]) | 103.5
C-H: [c]1ccccc1C=CC1CO1 + hydrogen atom ([H]) | 112.1
C-H: [c]1cccc(C=CC2CO2)c1 + hydrogen atom ([H]) | 112.6
C-H: [c]1ccc(C=CC2CO2)cc1 + hydrogen atom ([H]) | 113.0

C(=Cc1cccs1)Cc1ccccc1

C-C: [CH]=CCc1ccccc1 + [c]1cccs1 | 123.3
C-C: [CH]=Cc1cccs1 + benzyl radical ([CH2]c1ccccc1) | 89.9
C-C: [CH2]C=Cc1cccs1 + phenyl radical ([c]1ccccc1) | 82.5
C-H: [C](=Cc1cccs1)Cc1ccccc1 + hydrogen atom ([H]) | 108.6
C-H: [C](=CCc1ccccc1)c1cccs1 + hydrogen atom ([H]) | 102.8
C-H: [c]1ccsc1C=CCc1ccccc1 + hydrogen atom ([H]) | 115.7
C-H: [c]1csc(C=CCc2ccccc2)c1 + hydrogen atom ([H]) | 115.4
C-H: [c]1ccc(C=CCc2ccccc2)s1 + hydrogen atom ([H]) | 117.5
C-H: [CH](C=Cc1cccs1)c1ccccc1 + hydrogen atom ([H]) | 77.0
C-H: [c]1ccccc1CC=Cc1cccs1 + hydrogen atom ([H]) | 112.7
C-H: [c]1cccc(CC=Cc2cccs2)c1 + hydrogen atom ([H]) | 112.5
C-H: [c]1ccc(CC=Cc2cccs2)cc1 + hydrogen atom ([H]) | 112.9

C=C(C)C=CC

C-C: C=[C]C=CC + methyl radical ([CH3]) | 92.2
C-C: C=[C]C + [CH]=CC | 113.7
C-C: [CH]=CC(=C)C + methyl radical ([CH3]) | 101.8
C-H: [CH]=C(C)C=CC + hydrogen atom ([H]) | 112.7
C-H: [CH2]C(=C)C=CC + hydrogen atom ([H]) | 90.8
C-H: C=C(C)[C]=CC + hydrogen atom ([H]) | 103.9
C-H: C=C(C)C=[C]C + hydrogen atom ([H]) | 108.2
C-H: [CH2]C=CC(=C)C + hydrogen atom ([H]) | 82.9

C=C(C)C=CC(=O)O

C-C: C=[C]C=CC(=O)O + methyl radical ([CH3]) | 90.8
C-C: C=[C]C + [CH]=CC(=O)O | 116.0
C-C: [CH]=CC(=C)C + O=[C]O | 105.9
C-O: C=C(C)C=C[C]=O + hydroxyl radical ([OH]) | 108.7
C-H: [CH]=C(C)C=CC(=O)O + hydrogen atom ([H]) | 113.0
C-H: [CH2]C(=C)C=CC(=O)O + hydrogen atom ([H]) | 91.1
C-H: C=C(C)[C]=CC(=O)O + hydrogen atom ([H]) | 104.9
C-H: C=C(C)C=[C]C(=O)O + hydrogen atom ([H]) | 112.9
O-H: C=C(C)C=CC([O])=O + hydrogen atom ([H]) | 109.6

C=C(C)C=CN

C-C: C=[C]C=CN + methyl radical ([CH3]) | 89.6
C-C: C=[C]C + [CH]=CN | 115.0
C-N: [CH]=CC(=C)C + amino radical ([NH2]) | 102.4
C-H: [CH]=C(C)C=CN + hydrogen atom ([H]) | 112.7
C-H: [CH2]C(=C)C=CN + hydrogen atom ([H]) | 90.8
C-H: C=C(C)[C]=CN + hydrogen atom ([H]) | 106.5
C-H: C=C(C)C=[C]N + hydrogen atom ([H]) | 106.9
N-H: C=C(C)C=C[NH] + hydrogen atom ([H]) | 82.5